## Computed conformers (gas phase, atoms numbered as in the SMILES, hydrogens last, machine-learned potential, ±0.4 kJ/mol)

### CO/C=N/CC(C)=O

conformer: shape | energy above the lowest (kJ/mol)
- 1: C1-O2-C3-N4 0°; C3-N4-C5-C6 126°; N4-C5-C6-C7 30° | 0.0
- 2: C1-O2-C3-N4 -3°; C3-N4-C5-C6 -86°; N4-C5-C6-C7 -157° | 3.7
- 3: C1-O2-C3-N4 179°; C3-N4-C5-C6 -124°; N4-C5-C6-C7 -30° | 21.6

### CO/C=N\CC(C)=O

- 1: C1-O2-C3-N4 179°; C3-N4-C5-C6 -179°; N4-C5-C6-C7 7° | 0.0
- 2: C1-O2-C3-N4 -177°; C3-N4-C5-C6 177°; N4-C5-C6-C7 19° | 0.0
- 3: C1-O2-C3-N4 164°; C3-N4-C5-C6 -73°; N4-C5-C6-C7 -167° | 0.9

### CC(=O)/C=C/C(=O)CS

- 1: C1-C2-C4-C5 0°; C4-C5-C6-O7 -2°; C5-C6-C8-S9 68°; C6-C8-S9-H17 60° | 0.0
- 2: C1-C2-C4-C5 0°; C4-C5-C6-O7 -180°; C5-C6-C8-S9 82°; C6-C8-S9-H17 61° | 0.6
- 3: C1-C2-C4-C5 0°; C4-C5-C6-O7 -179°; C5-C6-C8-S9 175°; C6-C8-S9-H17 10° | 2.1
- 4: C1-C2-C4-C5 -2°; C4-C5-C6-O7 -171°; C5-C6-C8-S9 79°; C6-C8-S9-H17 -71° | 3.6
- 5: C1-C2-C4-C5 0°; C4-C5-C6-O7 180°; C5-C6-C8-S9 -180°; C6-C8-S9-H17 180° | 6.0

### CC(=O)/C=C\C(=O)CS

- 1: C1-C2-C4-C5 179°; C4-C5-C6-O7 108°; C5-C6-C8-S9 -74°; C6-C8-S9-H17 -64° | 0.0
- 2: C1-C2-C4-C5 168°; C4-C5-C6-O7 -87°; C5-C6-C8-S9 -21°; C6-C8-S9-H17 -66° | 5.4
- 3: C1-C2-C4-C5 77°; C4-C5-C6-O7 6°; C5-C6-C8-S9 74°; C6-C8-S9-H17 -73° | 9.0

### N=C(CCCO)Cc1ccccc1

- 1: N1-C2-C3-C4 100°; C2-C3-C4-C5 -69°; C3-C4-C5-O6 69°; C4-C5-O6-H21 -72°; N1-C2-C7-C8 -14°; hydrogen bond O6-H···N1 2.15 Å | 0.0
- 2: N1-C2-C3-C4 8°; C2-C3-C4-C5 -71°; C3-C4-C5-O6 87°; C4-C5-O6-H21 -36°; N1-C2-C7-C8 117°; hydrogen bond O6-H···N1 1.88 Å | 1.9
- 3: N1-C2-C3-C4 -12°; C2-C3-C4-C5 86°; C3-C4-C5-O6 -57°; C4-C5-O6-H21 -19°; N1-C2-C7-C8 112°; hydrogen bond O6-H···N1 1.95 Å | 2.4
- 4: N1-C2-C3-C4 86°; C2-C3-C4-C5 -55°; C3-C4-C5-O6 -55°; C4-C5-O6-H21 -177°; N1-C2-C7-C8 -115° | 6.1
- 5: N1-C2-C3-C4 108°; C2-C3-C4-C5 -57°; C3-C4-C5-O6 75°; C4-C5-O6-H21 -77°; N1-C2-C7-C8 110° | 8.7

### CC(=O)CC(=O)NCC=O

- 1: C1-C2-C4-C5 -143°; C2-C4-C5-O6 147°; C4-C5-N7-C8 179°; C5-N7-C8-C9 -177°; N7-C8-C9-O10 1°; hydrogen bond N7-H···O3 2.02 Å | 0.0
- 2: C1-C2-C4-C5 143°; C2-C4-C5-O6 -146°; C4-C5-N7-C8 -170°; C5-N7-C8-C9 73°; N7-C8-C9-O10 5°; hydrogen bond N7-H···O3 1.95 Å | 0.3
- 3: C1-C2-C4-C5 -78°; C2-C4-C5-O6 75°; C4-C5-N7-C8 176°; C5-N7-C8-C9 -180°; N7-C8-C9-O10 0° | 1.0
- 4: C1-C2-C4-C5 -80°; C2-C4-C5-O6 72°; C4-C5-N7-C8 179°; C5-N7-C8-C9 172°; N7-C8-C9-O10 0° | 1.2
- 5: C1-C2-C4-C5 155°; C2-C4-C5-O6 -154°; C4-C5-N7-C8 180°; C5-N7-C8-C9 80°; N7-C8-C9-O10 152°; hydrogen bond N7-H···O3 1.94 Å | 3.3